Calculated enthalpies of homolysis (gas phase, 298.15 K, machine-learned potential, ±1.7 kJ/mol):

C#CC#[N+][O-]:

bond: radicals formed; enthalpy of homolysis (kJ/mol)
C-C: [C]#C + [C]#[N+][O-]; 547.8
C-H: [C]#CC#[N+][O-] + [H]; 542.4

C=C(C)C#[N+][O-]:

C-H: [CH]=C(C)C#[N+][O-] + [H]; 475.5
C-C: C=[C]C + [C]#[N+][O-]; 446.8
C-C: C=[C]C#[N+][O-] + [CH3]; 382.0
C-H: [CH2]C(=C)C#[N+][O-] + [H]; 375.8